# Computed geometry and vibrations (isolated molecules, Å, at the energy minimum)

## CP(C)[C@@H]1CCC[C@@H](C(C)(C)C)C1, C12H25P

Vibrational wavenumbers, cm⁻¹: 22, 32, 67, 110, 173, 188, 201, 208, 230, 243, 250, 260, 267, 273, 282, 321, 331, 344, 386, 394, 443, 468, 478, 517, 586, 680, 699, 726, 770, 819, 826, 858, 869, 883, 909, 923, 934, 945, 949, 956, 958, 964, 1010, 1037, 1052, 1068, 1083, 1117, 1124, 1158, 1184, 1210, 1243, 1268, 1278, 1303, 1310, 1313, 1316, 1328, 1341, 1354, 1374, 1387, 1394, 1400, 1402, 1405, 1429, 1465, 1469, 1475, 1482, 1486, 1490, 1492, 1492, 1495, 1498, 1509, 1514, 1517, 1528, 2988, 2992, 3012, 3015, 3018, 3020, 3020, 3023, 3026, 3030, 3032, 3068, 3077, 3088, 3090, 3093, 3098, 3102, 3107, 3108, 3112, 3114, 3117, 3126, 3127
Zero-point energy: 218.9 kcal/mol
Entropy at 298.15 K (vibrations below 60 cm^-1 counted as 60): 518.6 J/(mol K)
Rotational constants (GHz): 1.127, 0.440, 0.369

38
C12H25P
C -0.365 3.247 -0.687
P 1.018 2.339 0.116
C 1.487 3.616 1.353
C 0.028 1.216 1.223
C 0.919 0.472 2.221
C 1.775 -0.587 1.536
C 0.920 -1.562 0.731
C 0.063 -0.831 -0.307
C -0.750 -1.771 -1.233
C 0.199 -2.742 -1.942
C -1.453 -0.946 -2.315
C -1.799 -2.579 -0.470
C -0.801 0.207 0.418
H 0.037 4.137 -1.171
H -0.828 2.632 -1.458
H -1.127 3.551 0.033
H 1.874 4.489 0.828
H 2.279 3.243 2.000
H 0.637 3.921 1.968
H -0.660 1.867 1.775
H 0.272 -0.017 2.957
H 1.548 1.171 2.776
H 2.357 -1.131 2.282
H 2.489 -0.102 0.866
H 1.570 -2.291 0.249
H 0.269 -2.114 1.416
H 0.752 -0.287 -0.965
H 1.002 -2.202 -2.448
H 0.649 -3.451 -1.249
H -0.347 -3.316 -2.692
H -1.925 -1.608 -3.042
H -2.231 -0.305 -1.903
H -0.738 -0.316 -2.848
H -1.345 -3.202 0.301
H -2.330 -3.239 -1.157
H -2.539 -1.934 0.004
H -1.442 0.739 -0.285
H -1.466 -0.311 1.117

## CP(C)[C@@H]1CCC[C@H](C(C)(C)C)C1, C12H25P

Vibrational wavenumbers, cm⁻¹: 20, 42, 92, 103, 117, 186, 198, 202, 226, 234, 246, 260, 269, 276, 303, 305, 328, 350, 358, 391, 440, 454, 467, 496, 536, 687, 725, 749, 774, 824, 828, 858, 870, 880, 909, 916, 946, 949, 953, 958, 962, 964, 1011, 1038, 1050, 1069, 1100, 1120, 1131, 1148, 1172, 1236, 1239, 1267, 1282, 1292, 1301, 1312, 1328, 1332, 1343, 1353, 1378, 1382, 1385, 1400, 1401, 1403, 1429, 1465, 1471, 1476, 1484, 1485, 1487, 1490, 1492, 1494, 1498, 1506, 1514, 1517, 1528, 2971, 2976, 3012, 3018, 3019, 3020, 3022, 3024, 3024, 3026, 3033, 3071, 3075, 3089, 3091, 3094, 3098, 3102, 3108, 3109, 3113, 3116, 3117, 3128, 3129
Zero-point energy: 218.8 kcal/mol
Entropy at 298.15 K (vibrations below 60 cm^-1 counted as 60): 522.4 J/(mol K)
Rotational constants (GHz): 1.174, 0.388, 0.324

38
C12H25P
C 3.884 1.935 -0.399
P 3.087 0.280 -0.313
C 2.980 -0.046 -2.121
C 1.339 0.790 0.020
C 1.206 1.392 1.418
C -0.240 1.769 1.712
C -1.168 0.569 1.552
C -1.065 -0.040 0.152
C -2.056 -1.206 -0.099
C -1.793 -2.398 0.821
C -3.490 -0.719 0.124
C -1.951 -1.676 -1.552
C 0.396 -0.407 -0.130
H 3.987 2.360 0.597
H 4.885 1.821 -0.816
H 3.318 2.626 -1.027
H 2.456 0.755 -2.647
H 3.990 -0.128 -2.523
H 2.472 -0.990 -2.309
H 1.062 1.554 -0.720
H 1.546 0.654 2.152
H 1.850 2.267 1.524
H -0.552 2.560 1.024
H -0.325 2.174 2.721
H -0.898 -0.185 2.297
H -2.193 0.875 1.763
H -1.343 0.747 -0.563
H -0.802 -2.822 0.659
H -2.525 -3.184 0.625
H -1.880 -2.123 1.872
H -3.694 0.175 -0.469
H -4.198 -1.492 -0.180
H -3.686 -0.487 1.169
H -2.734 -2.405 -1.764
H -0.995 -2.153 -1.762
H -2.075 -0.839 -2.243
H 0.491 -0.819 -1.134
H 0.719 -1.187 0.568

## C=C(O)Cc1cccs1, C7H8OS

Vibrational wavenumbers, cm⁻¹: 41, 61, 101, 280, 289, 347, 407, 473, 475, 520, 577, 631, 707, 728, 733, 766, 823, 839, 872, 892, 916, 948, 984, 1061, 1096, 1161, 1178, 1225, 1290, 1317, 1394, 1407, 1450, 1476, 1484, 1583, 1719, 3042, 3082, 3158, 3207, 3224, 3256, 3264, 3830
Zero-point energy: 83.4 kcal/mol
Entropy at 298.15 K (vibrations below 60 cm^-1 counted as 60): 389.3 J/(mol K)
Rotational constants (GHz): 3.309, 0.825, 0.781

17
C7H8OS
C -1.481 1.443 -0.592
C -1.884 0.209 -0.292
O -3.182 -0.215 -0.368
C -1.014 -0.926 0.164
C 0.425 -0.576 0.361
C 1.449 -0.688 -0.538
C 2.694 -0.229 -0.025
C 2.591 0.224 1.258
S 0.987 0.095 1.841
H -2.185 2.196 -0.918
H -0.440 1.709 -0.511
H -3.727 0.517 -0.667
H -1.089 -1.726 -0.575
H -1.445 -1.325 1.085
H 1.311 -1.087 -1.532
H 3.620 -0.240 -0.580
H 3.368 0.619 1.890